# Conformers (computed, isolated molecules, atoms numbered as in the SMILES, hydrogens last, ±0.1 kcal/mol)

## COC(=O)CC[C@@H](C)OC

{"conformer": "1", "shape": "C1-O2-C3-O4 7°; O2-C3-C5-C6 68°; C3-C5-C6-C7 58°; C5-C6-C7-C8 170°; C6-C7-O9-C10 148°", "relative_energy_kcal_per_mol": 0.00}
{"conformer": "2", "shape": "C1-O2-C3-O4 1°; O2-C3-C5-C6 -176°; C3-C5-C6-C7 -177°; C5-C6-C7-C8 178°; C6-C7-O9-C10 165°", "relative_energy_kcal_per_mol": 0.19}
{"conformer": "3", "shape": "C1-O2-C3-O4 0°; O2-C3-C5-C6 -82°; C3-C5-C6-C7 -64°; C5-C6-C7-C8 178°; C6-C7-O9-C10 153°", "relative_energy_kcal_per_mol": 0.45}
{"conformer": "4", "shape": "C1-O2-C3-O4 -4°; O2-C3-C5-C6 -124°; C3-C5-C6-C7 74°; C5-C6-C7-C8 179°; C6-C7-O9-C10 156°", "relative_energy_kcal_per_mol": 0.54}
{"conformer": "5", "shape": "C1-O2-C3-O4 0°; O2-C3-C5-C6 -177°; C3-C5-C6-C7 -173°; C5-C6-C7-C8 -65°; C6-C7-O9-C10 67°", "relative_energy_kcal_per_mol": 0.75}

## C[C@@H]1CC[C@@H](S(=O)(=O)[C@@H]2CN[C@@H](C(F)F)N2)O1

{"conformer": "1", "shape": "C4-C5-S6-O7 -77°; C5-S6-C9-C10 165°; N11-C12-C13-F14 178°", "relative_energy_kcal_per_mol": 0.00}
{"conformer": "2", "shape": "C4-C5-S6-O7 -70°; C5-S6-C9-C10 -88°; N11-C12-C13-F14 -68°", "relative_energy_kcal_per_mol": 1.28}
{"conformer": "3", "shape": "C4-C5-S6-O7 -68°; C5-S6-C9-C10 -169°; N11-C12-C13-F14 67°; hydrogen bond N16-H···O7 2.28 Å", "relative_energy_kcal_per_mol": 3.58}
{"conformer": "4", "shape": "C4-C5-S6-O7 63°; C5-S6-C9-C10 -172°; N11-C12-C13-F14 58°", "relative_energy_kcal_per_mol": 3.89}
{"conformer": "5", "shape": "C4-C5-S6-O7 -67°; C5-S6-C9-C10 -167°; N11-C12-C13-F14 -178°; hydrogen bond N16-H···O7 2.27 Å", "relative_energy_kcal_per_mol": 4.37}

## C[C@@H]1CC[C@@H](S(=O)(=O)[C@@H]2CN[C@H](C(F)F)N2)O1

{"conformer": "1", "shape": "C4-C5-S6-O7 63°; C5-S6-C9-C10 -170°; N11-C12-C13-F14 63°; hydrogen bond N16-H···O8 2.29 Å", "relative_energy_kcal_per_mol": 0.00}
{"conformer": "2", "shape": "C4-C5-S6-O7 -68°; C5-S6-C9-C10 -169°; N11-C12-C13-F14 74°", "relative_energy_kcal_per_mol": 0.29}
{"conformer": "3", "shape": "C4-C5-S6-O7 -43°; C5-S6-C9-C10 -175°; N11-C12-C13-F14 -172°; hydrogen bond N16-H···O17 2.27 Å", "relative_energy_kcal_per_mol": 0.91}
{"conformer": "4", "shape": "C4-C5-S6-O7 -79°; C5-S6-C9-C10 155°; N11-C12-C13-F14 -64°", "relative_energy_kcal_per_mol": 0.97}
{"conformer": "5", "shape": "C4-C5-S6-O7 66°; C5-S6-C9-C10 -171°; N11-C12-C13-F14 179°", "relative_energy_kcal_per_mol": 0.98}